Computed heats of reaction (gas phase, 298.15 K, machine-learned potential, ±3 kJ/mol)

| reaction | type | ΔH (kJ/mol) | Gibbs energy of reaction (kJ/mol) |
| --- | --- | --- | --- |
| COc1ccc(CCOO)cc1 → COc1ccc(CC=O)cc1 + water, O | loss of water from the hydroperoxide | -244 | -290 |
| CC(=O)NN1CCN(N)CC1 + chlorine, ClCl → CC(=O)NN1CCN(N)CC1Cl + hydrogen chloride, Cl | chlorination of a saturated carbon | -125 | -122 |
| COC(=O)N1CCC(NC(C)=O)CC1=O + chlorine, ClCl → COC(=O)N1CC(Cl)C(NC(C)=O)CC1=O + hydrogen chloride, Cl | chlorination of a saturated carbon | -129 | -124 |
| C=Cc1cccc2cc(C(C)(C)C)[nH]c12 + hydrogen chloride, Cl → CC(Cl)c1cccc2cc(C(C)(C)C)[nH]c12 | addition of hydrogen chloride to the C=C bond | -67 | -21 |
| CC(=O)C1CCCC(C(F)(F)F)N1 + methane, C → CC1CCCC(C(F)(F)F)N1 + acetaldehyde, CC=O | exchange of groups with methane | 30 | 21 |
| NC(=O)c1nccc(C(=O)O)n1 + chlorine, ClCl → NC(=O)c1ncc(Cl)c(C(=O)O)n1 + hydrogen chloride, Cl | chlorination of the aromatic ring | -95 | -93 |
| Fc1conn1 + chlorine, ClCl → Fc1nnoc1Cl + hydrogen chloride, Cl | chlorination of the aromatic ring | -96 | -94 |
| (4-fluorophenyl)cyclopentane, Fc1ccc(C2CCCC2)cc1 + nitric acid, O[N+](=O)[O-] → O=[N+]([O-])c1cc(F)ccc1C1CCCC1 + water, O | nitration of the aromatic ring with nitric acid | -111 | -104 |